**Geometry (calculated, isolated molecules, Å, at the energy minimum)**

41
C16H20F2O2S
H 4.37 2.52 2.82
H -2.35 -0.25 1.26
H -1.39 0.97 -2.03
F -1.26 -1.40 -2.92
C 1.67 1.52 0.89
H 0.36 2.68 -1.31
C -2.95 -3.21 -0.29
H -2.49 -5.11 1.42
H 0.93 2.24 1.24
C 2.75 1.34 1.96
O -1.49 1.63 -0.07
H 1.68 -0.57 0.39
C -1.11 0.64 -1.02
C 0.41 0.54 -0.97
C 0.96 0.24 0.44
C -1.77 -0.69 -0.75
H 1.45 1.85 -2.43
H 3.18 0.34 1.87
F 3.29 1.29 -0.82
H 0.70 -0.26 -1.66
C 2.20 2.10 -0.41
H 3.51 3.66 -1.05
S 3.29 3.99 1.34
H 4.64 2.04 1.14
C 3.88 2.37 1.85
C -2.38 -2.92 -1.53
H 2.28 1.41 2.94
H 1.91 4.23 -0.56
H -2.36 -3.64 -2.33
H 0.18 -0.05 1.14
C 2.71 3.53 -0.32
H -3.24 -5.27 -0.80
C -3.60 -4.55 -0.06
C -2.94 -2.24 0.71
H -4.68 -4.47 -0.19
H -2.43 1.81 -0.19
C -2.36 -1.00 0.48
H -3.38 -2.47 1.67
C -1.81 -1.67 -1.72
O -3.43 -5.03 1.26
C 1.08 1.87 -1.41
SMILES: OCc1ccc([C@@H](O)[C@@H]2C[C@H]3CCSC[C@]3(F)C2)c(F)c1

41
C16H20F2O2S
H 0.33 0.73 -0.94
O 0.19 2.97 5.60
H 0.26 -3.17 -0.80
H -1.33 -2.54 -1.26
H 0.67 -1.17 -5.03
H -1.08 3.84 1.96
C 2.21 0.02 -2.77
C -1.30 1.86 1.18
H 3.05 0.54 -2.30
C -0.92 2.38 3.51
H -1.43 2.18 0.16
C -1.47 -0.56 0.38
C -1.12 0.12 2.78
H -0.06 -3.20 -3.79
F -1.13 -1.20 3.07
H 1.62 0.17 0.14
S 2.89 -0.93 -4.15
C -0.94 1.02 3.81
H -0.80 0.66 4.82
C 0.36 -1.67 -2.34
C -0.28 -2.27 -1.09
H -1.68 3.53 5.15
C 1.40 -1.86 -4.61
C 1.51 -0.86 -1.76
F 2.45 -1.76 -1.23
H -2.11 -1.35 0.76
H -2.92 0.28 -0.62
H 1.53 -3.33 -3.04
C -1.10 2.79 2.20
H 1.51 0.77 -3.13
C -1.31 0.49 1.45
H -0.46 4.35 4.19
H 1.73 -2.53 -5.40
H -0.34 -0.94 -2.76
C -0.74 3.39 4.62
C -0.13 -1.19 -0.00
C 0.87 -0.15 -0.58
H 0.28 -1.63 0.91
O -2.03 -0.01 -0.81
C 0.80 -2.62 -3.44
H 1.04 2.84 5.17
SMILES: OCc1ccc([C@@H](O)[C@H]2C[C@@H]3CCSC[C@@]3(F)C2)c(F)c1

21
C5H9BrN6
N -1.78 -0.10 1.81
N 2.58 -1.05 -2.09
Br 1.82 -2.58 0.15
N 1.77 0.18 -0.50
C 1.14 0.72 0.73
N 2.10 1.00 -1.50
C -1.61 -0.31 0.45
H -1.85 1.61 -0.44
N 0.00 1.54 0.46
H -2.29 -2.31 0.34
C 2.07 -1.07 -0.89
H 0.29 2.39 -0.00
H -2.46 -0.69 2.26
C -1.06 0.88 -0.30
H -0.73 0.55 -1.29
C -1.86 -1.46 -0.18
N 2.58 0.26 -2.45
H 0.85 -0.15 1.32
H -1.83 0.86 2.09
H 1.89 1.30 1.25
H -1.63 -1.57 -1.23
SMILES: C=C(N)CNCn1nnnc1Br

27
C7H17NOS
H 2.63 3.84 -1.17
H 1.37 -2.18 -0.46
H -0.30 1.63 -0.08
S 1.65 1.72 -1.39
H -2.31 -0.41 -1.38
N 1.43 -1.25 -0.06
H 0.06 -0.52 -1.52
H 1.12 1.06 0.84
H -2.22 0.82 -0.11
H -1.78 -1.19 2.28
C -1.16 -2.46 0.01
C 0.59 1.00 -0.11
C -1.01 -0.96 0.27
H -3.14 -0.65 0.16
H 2.27 -0.82 -0.43
C -2.24 -0.25 -0.30
O 2.94 0.97 -1.36
H -0.01 -1.15 2.18
C -0.93 -0.72 1.78
H -0.95 0.34 2.02
H 2.41 3.06 0.42
H -1.13 -2.67 -1.06
H 1.01 3.81 -0.43
H -0.37 -3.03 0.50
C 1.95 3.27 -0.54
C 0.27 -0.46 -0.44
H -2.12 -2.81 0.39
SMILES: C[S@@](=O)C[C@@H](N)C(C)(C)C

28
C8H16NPSSi
C 1.15 -0.10 0.65
H 2.52 -2.31 -1.31
C -0.56 1.88 -0.29
H 1.82 3.62 0.34
H 1.48 -1.36 -2.37
C 0.46 -3.01 1.14
H -3.71 3.09 -1.15
C 1.89 2.62 0.77
H -1.40 -0.62 -1.48
N -1.31 1.78 0.78
H 1.48 -3.19 1.50
H 1.11 -3.05 -2.06
C -2.57 2.23 0.53
H 1.35 2.59 1.71
C -2.80 2.69 -0.74
H 2.94 2.39 0.94
C 1.48 -2.14 -1.60
S -1.37 2.53 -1.66
H -1.75 -2.30 -1.08
H -3.31 2.21 1.32
P 1.20 1.39 -0.42
C -1.33 -1.37 -0.69
H 2.20 -0.33 0.90
Si 0.43 -1.65 -0.14
H -0.15 -2.75 2.00
H 0.08 -3.94 0.73
H 0.63 0.14 1.58
H -1.96 -1.03 0.14
SMILES: C[P@@](C[Si](C)(C)C)c1nccs1